# Reaction thermochemistry, calculated (isolated molecules, 298.15 K, ±3 kJ/mol)

reaction	ΔH (kJ/mol)	ΔG (kJ/mol)	log10 K
CCCS(=O)(=O)NCBr + ammonia (N) → CCCS(=O)(=O)NCN + hydrogen bromide (Br)	9	11	-1.9
CCCS(=O)(=O)NCBr + methane (C) → propane (CCC) + CS(=O)(=O)NCBr	18	10	-1.8
O=C1OCCC1C1CCC1 + chlorine (ClCl) → O=C1OCCC1C1CC(Cl)C1 + hydrogen chloride (Cl)	-134	-131	23.0
O=C1OCCC1C1CCC1 + chlorine (ClCl) → O=C1OCCC1C1CCC1Cl + hydrogen chloride (Cl)	-138	-135	23.6
CC(C)c1cc(Br)[nH]n1 + chlorine (ClCl) → CC(CCl)c1cc(Br)[nH]n1 + hydrogen chloride (Cl)	-119	-117	20.5
CC(C)c1cc(Br)[nH]n1 + hydrogen chloride (Cl) → CC(C)c1cc(Cl)[nH]n1 + hydrogen bromide (Br)	5	5	-0.9
CC1CCC(=O)CC1 + methanol (CO) → COC1(O)CCC(C)CC1	-45	12	-2.2
CC1CCC(=O)CC1 + methylamine (CN) → CN=C1CCC(C)CC1 + water (O)	-1	4	-0.7